# Bonds broken and formed (calculated, isolated molecules, 298.15 K, bond dissociation enthalpies in kJ/mol, ±2 kJ/mol)

CCCOC(=O)C(O)F + O (water) → CCCOO + O=CC(O)F; broken O-C in CCCOC(=O)C(O)F 429.3, O-H in O (water) 496.4; formed O-O in CCCOO 184.0, C-H in O=CC(O)F 384.5; ΔH 925.7 - 568.5 = 357.2 kJ/mol

CC(C)C=C(O)Cc1cccs1 + ClCl (chlorine) → OC(=CCl)Cc1cccs1 + CC(C)Cl; broken C-C in CC(C)C=C(O)Cc1cccs1 422.5, Cl-Cl in ClCl (chlorine) 242.0; formed C-Cl in OC(=CCl)Cc1cccs1 412.8, C-Cl in CC(C)Cl 356.8; ΔH 664.5 - 769.6 = -105.1 kJ/mol